Conformers (calculated, gas phase, atoms numbered as in the SMILES, hydrogens last, ±0.4 kJ/mol)

COC(=O)CN(C)[C@@H]1C[C@H]2CC[C@H]2O1:

conformer,shape,ΔE (kJ/mol)
1,C1-O2-C3-O4 8°; O2-C3-C5-N6 72°; C3-C5-N6-C7 -81°; C5-N6-C8-C9 54°,0.00
2,C1-O2-C3-O4 6°; O2-C3-C5-N6 99°; C3-C5-N6-C7 71°; C5-N6-C8-C9 -160°,1.39
3,C1-O2-C3-O4 0°; O2-C3-C5-N6 179°; C3-C5-N6-C7 76°; C5-N6-C8-C9 68°,1.61
4,C1-O2-C3-O4 6°; O2-C3-C5-N6 112°; C3-C5-N6-C7 66°; C5-N6-C8-C9 -172°,2.86
5,C1-O2-C3-O4 -1°; O2-C3-C5-N6 178°; C3-C5-N6-C7 -72°; C5-N6-C8-C9 -176°,3.61

CC(=N)OCC(C)=O:

conformer,shape,ΔE (kJ/mol)
1,C1-C2-O4-C5 -175°; C2-O4-C5-C6 70°; O4-C5-C6-C7 -163°,0.00
2,C1-C2-O4-C5 176°; C2-O4-C5-C6 77°; O4-C5-C6-C7 12°,1.31
3,C1-C2-O4-C5 179°; C2-O4-C5-C6 174°; O4-C5-C6-C7 -16°,4.43
4,C1-C2-O4-C5 180°; C2-O4-C5-C6 177°; O4-C5-C6-C7 180°,8.95

Cc1ccc(COC(=O)OCC(F)(F)F)cc1:

conformer,shape,ΔE (kJ/mol)
1,C4-C5-C6-O7 78°; C5-C6-O7-C8 81°; C6-O7-C8-O9 3°; O7-C8-O10-C11 -177°; C8-O10-C11-C12 101°,0.00
2,C4-C5-C6-O7 96°; C5-C6-O7-C8 -85°; C6-O7-C8-O9 -4°; O7-C8-O10-C11 176°; C8-O10-C11-C12 -103°,0.02
3,C4-C5-C6-O7 -97°; C5-C6-O7-C8 83°; C6-O7-C8-O9 5°; O7-C8-O10-C11 177°; C8-O10-C11-C12 -100°,0.13
4,C4-C5-C6-O7 79°; C5-C6-O7-C8 82°; C6-O7-C8-O9 4°; O7-C8-O10-C11 -179°; C8-O10-C11-C12 -178°,0.29
5,C4-C5-C6-O7 -90°; C5-C6-O7-C8 179°; C6-O7-C8-O9 0°; O7-C8-O10-C11 -180°; C8-O10-C11-C12 -180°,3.85

Nc1c(CCCc2nnn[nH]2)nc(CCO)nc1[N+](=O)[O-]:

conformer,shape,ΔE (kJ/mol)
1,H22-N1-C2-C3 -171°; C2-C3-C4-C5 80°; C3-C4-C5-C6 40°; C4-C5-C6-C7 -78°; C5-C6-C7-N8 -46°; hydrogen bond N1-H···O21 1.94 Å; hydrogen bond N11-H···O16 1.83 Å,0.00
2,H22-N1-C2-C3 -165°; C2-C3-C4-C5 -78°; C3-C4-C5-C6 -56°; C4-C5-C6-C7 -59°; C5-C6-C7-N8 -54°; hydrogen bond N1-H···O20 1.95 Å; hydrogen bond N11-H···O16 1.89 Å,6.71
3,H22-N1-C2-C3 -14°; C2-C3-C4-C5 75°; C3-C4-C5-C6 59°; C4-C5-C6-C7 58°; C5-C6-C7-N8 62°; hydrogen bond N1-H···O20 1.93 Å; hydrogen bond N11-H···O16 1.85 Å,13.04
4,H22-N1-C2-C3 -170°; C2-C3-C4-C5 170°; C3-C4-C5-C6 -70°; C4-C5-C6-C7 151°; C5-C6-C7-N8 79°; hydrogen bond N1-H···O21 1.94 Å; hydrogen bond N11-H···O16 1.88 Å,13.91
5,H22-N1-C2-C3 -171°; C2-C3-C4-C5 111°; C3-C4-C5-C6 -68°; C4-C5-C6-C7 -70°; C5-C6-C7-N8 70°; hydrogen bond N1-H···O20 1.93 Å; hydrogen bond N1-H···N8 2.05 Å; hydrogen bond O16-H···N12 2.02 Å,16.93

CS(=O)(=O)c1ccc2nc(C=O)[nH]c2c1:

conformer,shape,ΔE (kJ/mol)
1,C1-S2-C5-C6 83°; N9-C10-C11-O12 -180°,0.00
2,C1-S2-C5-C6 78°; N9-C10-C11-O12 -1°,28.22

C=C[C@@]12CCS[C@@]1(Cl)C[C@@H](S)CS2:

conformer,shape,ΔE (kJ/mol)
1,C1-C2-C3-C4 98°; C9-C10-S11-H24 61°; C2 on C3 axial; C4 on C3 equatorial; S6 on C7 equatorial; Cl8 on C7 axial; S11 on C10 equatorial,0.00
2,C1-C2-C3-C4 97°; C9-C10-S11-H24 -173°; C2 on C3 axial; C4 on C3 equatorial; S6 on C7 equatorial; Cl8 on C7 axial; S11 on C10 equatorial,2.64
3,C1-C2-C3-C4 97°; C9-C10-S11-H24 -62°; C2 on C3 axial; C4 on C3 equatorial; S6 on C7 equatorial; Cl8 on C7 axial; S11 on C10 equatorial,3.95
4,C1-C2-C3-C4 -105°; C9-C10-S11-H24 63°; C2 on C3 axial; C4 on C3 equatorial; S6 on C7 equatorial; Cl8 on C7 axial; S11 on C10 equatorial,8.34
5,C1-C2-C3-C4 -105°; C9-C10-S11-H24 -169°; C2 on C3 axial; C4 on C3 equatorial; S6 on C7 equatorial; Cl8 on C7 axial; S11 on C10 equatorial,10.84